A relaxed molecule: calculated positions (Å); atoms in the order of the SMILES, hydrogens last

{"atoms": ["C", "C", "C", "N", "C", "C", "C", "C", "O", "H", "H", "H", "H", "H", "H", "H", "H", "H", "H", "H", "H", "H"],
 "positions": [[2.872, 1.39, 0.05], [1.693, 0.758, 0.778], [1.302, -0.545, 0.141], [0.444, -0.457, -1.054], [-0.064, -1.114, 0.166], [-1.239, -0.458, 0.848], [-2.498, -0.821, 0.085], [-2.923, 0.132, -0.997], [-3.092, -1.852, 0.32], [2.622, 1.558, -0.998], [3.144, 2.346, 0.492], [3.748, 0.743, 0.088], [0.844, 1.439, 0.758], [1.947, 0.583, 1.826], [2.101, -1.278, 0.099], [0.712, -1.155, -1.737], [-0.13, -2.196, 0.141], [-1.104, 0.622, 0.869], [-1.331, -0.837, 1.865], [-2.064, 0.368, -1.627], [-3.25, 1.067, -0.538], [-3.732, -0.294, -1.58]]}

SMILES: CC[C@@H]1N[C@@H]1CC(C)=O